Interaction energies (computed, gas phase, molecules kept rigid in the shapes that they have in contact, zero with the same shapes far apart, ±0.004 eV)

**NC(=S)CCF and F, S···H**

distance (Å),energy (eV)
1.70,-0.218
1.90,-0.480
2.10,-0.539
2.30,-0.506
2.50,-0.437
2.80,-0.324
3.10,-0.229
3.60,-0.123
4.10,-0.066
5.10,-0.022
6.10,-0.008
8.10,-0.002

**NCC(=O)NO and CC#N, C···C**

distance (Å),energy (eV)
2.83,-0.212
3.03,-0.364
3.23,-0.399
3.43,-0.379
3.63,-0.339
3.93,-0.271
4.23,-0.213
4.73,-0.144
5.23,-0.100
6.23,-0.053
7.23,-0.032
9.23,-0.014